Calculated reaction enthalpies from bond strengths (gas phase, 298.15 K, bond dissociation enthalpies in kcal/mol, ±0.5 kcal/mol)

[N-]=[N+]=Cc1ncccc1O + hydrogen bromide (Br) → [N-]=[N+]=CBr + 3-hydroxypyridine (Oc1cccnc1)
Broken: C-C in [N-]=[N+]=Cc1ncccc1O 100.4, Br-H in hydrogen bromide (Br) 87.2
Formed: C-Br in [N-]=[N+]=CBr 60.0, C-H in 3-hydroxypyridine (Oc1cccnc1) 106.0
ΔH = 187.6 - 166.0 = 21.6 kcal/mol